Conformers (computed, isolated molecules, atoms numbered as in the SMILES, hydrogens last, ±0.1 kcal/mol)

CO/C(CN)=N\CF:

conformer: shape | ΔE (kcal/mol)
1: C1-O2-C3-C4 0°; O2-C3-C4-N5 180°; C3-C4-N5-H14 57°; C3-N6-C7-F8 -180° | 0.00
2: C1-O2-C3-C4 6°; O2-C3-C4-N5 72°; C3-C4-N5-H14 -178°; C3-N6-C7-F8 -179° | 0.55
3: C1-O2-C3-C4 0°; O2-C3-C4-N5 -169°; C3-C4-N5-H14 -23°; C3-N6-C7-F8 -178°; hydrogen bond N5-H···N6 2.17 Å | 1.16
4: C1-O2-C3-C4 -2°; O2-C3-C4-N5 179°; C3-C4-N5-H14 -57°; C3-N6-C7-F8 -71° | 2.14

CO/C(CN)=N/CP(C)C:

1: C1-O2-C3-C4 179°; O2-C3-C4-N5 -53°; C3-C4-N5-H16 -62°; C3-N6-C7-P8 -104°; N6-C7-P8-C9 53° | 0.00
2: C1-O2-C3-C4 -180°; O2-C3-C4-N5 7°; C3-C4-N5-H16 -55°; C3-N6-C7-P8 88°; N6-C7-P8-C9 71° | 0.65
3: C1-O2-C3-C4 179°; O2-C3-C4-N5 -103°; C3-C4-N5-H16 -179°; C3-N6-C7-P8 88°; N6-C7-P8-C9 170° | 1.10
4: C1-O2-C3-C4 176°; O2-C3-C4-N5 -95°; C3-C4-N5-H16 -61°; C3-N6-C7-P8 -94°; N6-C7-P8-C9 -65° | 1.33
5: C1-O2-C3-C4 177°; O2-C3-C4-N5 -98°; C3-C4-N5-H16 176°; C3-N6-C7-P8 113°; N6-C7-P8-C9 -53° | 1.73

CO/C(CN)=N\CP(C)C:

1: C1-O2-C3-C4 7°; O2-C3-C4-N5 -179°; C3-C4-N5-H16 -51°; C3-N6-C7-P8 100°; N6-C7-P8-C9 -51° | 0.00
2: C1-O2-C3-C4 -11°; O2-C3-C4-N5 180°; C3-C4-N5-H16 48°; C3-N6-C7-P8 -87°; N6-C7-P8-C9 -72° | 0.87
3: C1-O2-C3-C4 -2°; O2-C3-C4-N5 -179°; C3-C4-N5-H16 -57°; C3-N6-C7-P8 -164°; N6-C7-P8-C9 52° | 1.25
4: C1-O2-C3-C4 7°; O2-C3-C4-N5 72°; C3-C4-N5-H16 64°; C3-N6-C7-P8 -178°; N6-C7-P8-C9 50° | 1.67
5: C1-O2-C3-C4 -5°; O2-C3-C4-N5 -180°; C3-C4-N5-H16 57°; C3-N6-C7-P8 -160°; N6-C7-P8-C9 -70° | 2.00

CO/C(CN)=N/C[SiH3]:

1: C1-O2-C3-C4 180°; O2-C3-C4-N5 -5°; C3-C4-N5-H14 56°; C3-N6-C7-Si8 -97° | 0.00
2: C1-O2-C3-C4 180°; O2-C3-C4-N5 114°; C3-C4-N5-H14 -179°; C3-N6-C7-Si8 109° | 0.32
3: C1-O2-C3-C4 -178°; O2-C3-C4-N5 101°; C3-C4-N5-H14 -63°; C3-N6-C7-Si8 -95° | 0.46
4: C1-O2-C3-C4 -179°; O2-C3-C4-N5 -14°; C3-C4-N5-H14 -61°; C3-N6-C7-Si8 174° | 1.38

CO/C(CN)=N/C[Si](C)(C)C:

1: C1-O2-C3-C4 180°; O2-C3-C4-N5 53°; C3-C4-N5-H17 62°; C3-N6-C7-Si8 99°; N6-C7-Si8-C9 -60° | 0.00
2: C1-O2-C3-C4 179°; O2-C3-C4-N5 7°; C3-C4-N5-H17 59°; C3-N6-C7-Si8 -105°; N6-C7-Si8-C9 -58° | 0.44
3: C1-O2-C3-C4 180°; O2-C3-C4-N5 0°; C3-C4-N5-H17 59°; C3-N6-C7-Si8 105°; N6-C7-Si8-C9 -61° | 0.44
4: C1-O2-C3-C4 -178°; O2-C3-C4-N5 101°; C3-C4-N5-H17 -179°; C3-N6-C7-Si8 -102°; N6-C7-Si8-C9 64° | 1.17

CO/C(CN)=N\C[Si](C)(C)C:

1: C1-O2-C3-C4 12°; O2-C3-C4-N5 69°; C3-C4-N5-H17 63°; C3-N6-C7-Si8 93°; N6-C7-Si8-C9 -178° | 0.00
2: C1-O2-C3-C4 -6°; O2-C3-C4-N5 172°; C3-C4-N5-H17 133°; C3-N6-C7-Si8 96°; N6-C7-Si8-C9 60°; hydrogen bond N5-H···N6 2.12 Å | 0.55
3: C1-O2-C3-C4 -12°; O2-C3-C4-N5 -69°; C3-C4-N5-H17 180°; C3-N6-C7-Si8 77°; N6-C7-Si8-C9 2° | 0.89
4: C1-O2-C3-C4 0°; O2-C3-C4-N5 -180°; C3-C4-N5-H17 57°; C3-N6-C7-Si8 180°; N6-C7-Si8-C9 -180° | 1.92